**Computed conformers (gas phase, atoms numbered as in the SMILES, hydrogens last, from a machine-learned potential, ±0.1 kcal/mol)**

Nc1cccnc1-c1cccs1:

{"conformer": "1", "shape": "H13-N1-C2-C3 -151°; N6-C7-C8-C9 -155°", "energy_above_the_lowest_kcal_per_mol": 0.00}
{"conformer": "2", "shape": "H13-N1-C2-C3 -17°; N6-C7-C8-C9 21°", "energy_above_the_lowest_kcal_per_mol": 1.55}
{"conformer": "3", "shape": "H13-N1-C2-C3 -28°; N6-C7-C8-C9 -41°", "energy_above_the_lowest_kcal_per_mol": 2.65}

Nc1cccnc1C(F)F:

{"conformer": "1", "shape": "H11-N1-C2-C3 23°; N6-C7-C8-F9 116°", "energy_above_the_lowest_kcal_per_mol": 0.00}
{"conformer": "2", "shape": "H11-N1-C2-C3 -144°; N6-C7-C8-F9 5°", "energy_above_the_lowest_kcal_per_mol": 2.78}

Nc1ncccc1-c1cccs1:

{"conformer": "1", "shape": "H13-N1-C2-N3 -18°; C6-C7-C8-C9 -138°", "energy_above_the_lowest_kcal_per_mol": 0.00}
{"conformer": "2", "shape": "H13-N1-C2-N3 17°; C6-C7-C8-C9 -43°", "energy_above_the_lowest_kcal_per_mol": 0.83}

Nc1ncccc1CC(=O)O:

{"conformer": "1", "shape": "H12-N1-C2-N3 146°; C6-C7-C8-C9 -106°; C7-C8-C9-O10 -83°; C8-C9-O11-H19 -177°; hydrogen bond N1-H···O10 2.10 Å", "energy_above_the_lowest_kcal_per_mol": 0.00}
{"conformer": "2", "shape": "H12-N1-C2-N3 -11°; C6-C7-C8-C9 94°; C7-C8-C9-O10 -102°; C8-C9-O11-H19 -177°", "energy_above_the_lowest_kcal_per_mol": 1.36}
{"conformer": "3", "shape": "H12-N1-C2-N3 -16°; C6-C7-C8-C9 -113°; C7-C8-C9-O10 53°; C8-C9-O11-H19 -180°", "energy_above_the_lowest_kcal_per_mol": 3.12}
{"conformer": "4", "shape": "H12-N1-C2-N3 -5°; C6-C7-C8-C9 -99°; C7-C8-C9-O10 121°; C8-C9-O11-H19 2°", "energy_above_the_lowest_kcal_per_mol": 3.50}

Nc1ncccc1O:

{"conformer": "1", "shape": "H9-N1-C2-N3 -159°; C6-C7-O8-H14 0°", "energy_above_the_lowest_kcal_per_mol": 0.00}
{"conformer": "2", "shape": "H9-N1-C2-N3 -2°; C6-C7-O8-H14 -157°", "energy_above_the_lowest_kcal_per_mol": 0.41}

O=C(O)Cc1cccnc1B(O)O:

{"conformer": "1", "shape": "O1-C2-O3-H14 -1°; O1-C2-C4-C5 4°; C2-C4-C5-C6 -108°; N9-C10-B11-O12 -177°; C10-B11-O12-H20 -180°; hydrogen bond O13-H···N9 2.14 Å", "energy_above_the_lowest_kcal_per_mol": 0.00}
{"conformer": "2", "shape": "O1-C2-O3-H14 -1°; O1-C2-C4-C5 103°; C2-C4-C5-C6 -70°; N9-C10-B11-O12 -177°; C10-B11-O12-H20 180°; hydrogen bond O13-H···N9 2.09 Å", "energy_above_the_lowest_kcal_per_mol": 1.23}
{"conformer": "3", "shape": "O1-C2-O3-H14 1°; O1-C2-C4-C5 -96°; C2-C4-C5-C6 -76°; N9-C10-B11-O12 5°; C10-B11-O12-H20 -1°; hydrogen bond O12-H···N9 2.10 Å", "energy_above_the_lowest_kcal_per_mol": 1.92}
{"conformer": "4", "shape": "O1-C2-O3-H14 0°; O1-C2-C4-C5 -94°; C2-C4-C5-C6 21°; N9-C10-B11-O12 -12°; C10-B11-O12-H20 3°; hydrogen bond O12-H···N9 2.11 Å", "energy_above_the_lowest_kcal_per_mol": 7.22}